Proton affinities, computed (isolated molecules, 298.15 K, ±2 kJ/mol)

**CSC=C=CS(C)(=O)=O**

ion formed	atom	proton affinity (kJ/mol)
CSC=C=CS(C)(=O)=[OH+]	O	816
C[SH+]C=C=CS(C)(=O)=O	S	809

**CC(C)C(O)(O)Cc1ccc(N)cc1**

ion formed	atom	proton affinity (kJ/mol)
CC(C)C(O)(O)Cc1ccc([NH3+])cc1	N	889